Computed conformers (gas phase, atoms numbered as in the SMILES, hydrogens last, machine-learned potential, ±0.4 kJ/mol)

CCO[C@]1(C(=O)OC)CCCC[C@@H]1/N=C\c1ccnn1C

conformer	shape	energy above the lowest (kJ/mol)
1	C1-C2-O3-C4 175°; C2-O3-C4-C5 -62°; O3-C4-C5-O6 112°; C4-C5-O7-C8 177°; C12-C13-N14-C15 96°; O3 on C4 equatorial; C5 on C4 axial; N14 on C13 axial	0.00
2	C1-C2-O3-C4 -172°; C2-O3-C4-C5 65°; O3-C4-C5-O6 -108°; C4-C5-O7-C8 -176°; C12-C13-N14-C15 133°; O3 on C4 equatorial; C5 on C4 axial; N14 on C13 axial	9.11
3	C1-C2-O3-C4 -175°; C2-O3-C4-C5 -49°; O3-C4-C5-O6 -78°; C4-C5-O7-C8 -176°; C12-C13-N14-C15 128°; O3 on C4 equatorial; C5 on C4 axial; N14 on C13 axial	10.45
4	C1-C2-O3-C4 -63°; C2-O3-C4-C5 81°; O3-C4-C5-O6 27°; C4-C5-O7-C8 -174°; C12-C13-N14-C15 139°; O3 on C4 axial; C5 on C4 equatorial; N14 on C13 equatorial	11.74
5	C1-C2-O3-C4 167°; C2-O3-C4-C5 -71°; O3-C4-C5-O6 96°; C4-C5-O7-C8 175°; C12-C13-N14-C15 69°; O3 on C4 equatorial; C5 on C4 axial; N14 on C13 axial	17.51

CCO[C@]1(C(=O)OC)S[C@H](CN)CC[C@@H]1C(N)=O

conformer	shape	energy above the lowest (kJ/mol)
1	C1-C2-O3-C4 -172°; C2-O3-C4-C5 61°; O3-C4-C5-O6 -146°; C4-C5-O7-C8 172°; S9-C10-C11-N12 170°; O3 on C4 axial; C5 on C4 equatorial; C11 on C10 axial; C16 on C15 equatorial; hydrogen bond N17-H···O3 2.10 Å	0.00
2	C1-C2-O3-C4 -161°; C2-O3-C4-C5 75°; O3-C4-C5-O6 -22°; C4-C5-O7-C8 -179°; S9-C10-C11-N12 -67°; hydrogen bond N17-H···O3 2.05 Å	2.04
3	C1-C2-O3-C4 -166°; C2-O3-C4-C5 77°; O3-C4-C5-O6 -21°; C4-C5-O7-C8 -179°; S9-C10-C11-N12 -71°; hydrogen bond N17-H···O3 2.05 Å	8.43
4	C1-C2-O3-C4 172°; C2-O3-C4-C5 -65°; O3-C4-C5-O6 156°; C4-C5-O7-C8 -176°; S9-C10-C11-N12 171°; O3 on C4 equatorial; C5 on C4 axial; C11 on C10 equatorial; C16 on C15 axial	8.56
5	C1-C2-O3-C4 -173°; C2-O3-C4-C5 58°; O3-C4-C5-O6 -139°; C4-C5-O7-C8 178°; S9-C10-C11-N12 68°; O3 on C4 equatorial; C5 on C4 axial; C11 on C10 equatorial; C16 on C15 axial	8.66

CCO[C@]1(C(=O)OC)S[C@@H](CN)CC[C@H]1C(N)=O

conformer	shape	energy above the lowest (kJ/mol)
1	C1-C2-O3-C4 172°; C2-O3-C4-C5 50°; O3-C4-C5-O6 -113°; C4-C5-O7-C8 180°; S9-C10-C11-N12 -170°; O3 on C4 axial; C5 on C4 equatorial; C11 on C10 equatorial; C16 on C15 axial	0.00
2	C1-C2-O3-C4 172°; C2-O3-C4-C5 54°; O3-C4-C5-O6 61°; C4-C5-O7-C8 -176°; S9-C10-C11-N12 64°; O3 on C4 axial; C5 on C4 equatorial; C11 on C10 equatorial; C16 on C15 axial	6.07
3	C1-C2-O3-C4 173°; C2-O3-C4-C5 57°; O3-C4-C5-O6 60°; C4-C5-O7-C8 -180°; S9-C10-C11-N12 -169°; O3 on C4 axial; C5 on C4 equatorial; C11 on C10 equatorial; C16 on C15 axial; hydrogen bond N17-H···O6 2.22 Å	7.11
4	C1-C2-O3-C4 171°; C2-O3-C4-C5 51°; O3-C4-C5-O6 -109°; C4-C5-O7-C8 177°; S9-C10-C11-N12 64°; O3 on C4 axial; C5 on C4 equatorial; C11 on C10 equatorial; C16 on C15 axial	7.14
5	C1-C2-O3-C4 74°; C2-O3-C4-C5 35°; O3-C4-C5-O6 -108°; C4-C5-O7-C8 180°; S9-C10-C11-N12 -170°; O3 on C4 axial; C5 on C4 equatorial; C11 on C10 equatorial; C16 on C15 axial	14.33

CCO[C@]1(C(=O)OC)S[C@@H](CN)CC[C@@H]1C(N)=O

conformer	shape	energy above the lowest (kJ/mol)
1	C1-C2-O3-C4 -164°; C2-O3-C4-C5 67°; O3-C4-C5-O6 10°; C4-C5-O7-C8 -174°; S9-C10-C11-N12 -171°; O3 on C4 axial; C5 on C4 equatorial; C11 on C10 equatorial; C16 on C15 equatorial; hydrogen bond N17-H···O3 2.04 Å	0.00
2	C1-C2-O3-C4 -161°; C2-O3-C4-C5 67°; O3-C4-C5-O6 7°; C4-C5-O7-C8 -175°; S9-C10-C11-N12 68°; O3 on C4 axial; C5 on C4 equatorial; C11 on C10 equatorial; C16 on C15 equatorial; hydrogen bond N17-H···O3 2.02 Å	0.69
3	C1-C2-O3-C4 -173°; C2-O3-C4-C5 60°; O3-C4-C5-O6 -146°; C4-C5-O7-C8 172°; S9-C10-C11-N12 -64°; O3 on C4 axial; C5 on C4 equatorial; C11 on C10 equatorial; C16 on C15 equatorial; hydrogen bond N17-H···O3 2.13 Å	2.76
4	C1-C2-O3-C4 -173°; C2-O3-C4-C5 62°; O3-C4-C5-O6 -148°; C4-C5-O7-C8 172°; S9-C10-C11-N12 60°; O3 on C4 axial; C5 on C4 equatorial; C11 on C10 equatorial; C16 on C15 equatorial; hydrogen bond N17-H···O3 2.12 Å	10.54
5	C1-C2-O3-C4 -162°; C2-O3-C4-C5 75°; O3-C4-C5-O6 170°; C4-C5-O7-C8 178°; S9-C10-C11-N12 65°; O3 on C4 axial; C5 on C4 equatorial; C11 on C10 equatorial; C16 on C15 equatorial	12.11

CCO[C@]1(C(=O)Oc2ccncn2)C[C@H](S)[C@@H]1S(N)(=O)=O

conformer	shape	energy above the lowest (kJ/mol)
1	C1-C2-O3-C4 -168°; C2-O3-C4-C5 67°; O3-C4-C5-O6 -162°; C4-C5-O7-C8 169°; C5-O7-C8-C9 -93°; hydrogen bond N19-H···O3 2.21 Å	0.00
2	C1-C2-O3-C4 138°; C2-O3-C4-C5 -49°; O3-C4-C5-O6 147°; C4-C5-O7-C8 -178°; C5-O7-C8-C9 52°	4.44
3	C1-C2-O3-C4 -165°; C2-O3-C4-C5 -52°; O3-C4-C5-O6 135°; C4-C5-O7-C8 170°; C5-O7-C8-C9 114°	5.69
4	C1-C2-O3-C4 -160°; C2-O3-C4-C5 -54°; O3-C4-C5-O6 -28°; C4-C5-O7-C8 170°; C5-O7-C8-C9 82°	6.12
5	C1-C2-O3-C4 85°; C2-O3-C4-C5 65°; O3-C4-C5-O6 -144°; C4-C5-O7-C8 162°; C5-O7-C8-C9 118°; hydrogen bond N19-H···O3 2.07 Å	8.37

CCO[C@]1(C(=O)Oc2ccncn2)C[C@@H](S)[C@@H]1S(N)(=O)=O

conformer	shape	energy above the lowest (kJ/mol)
1	C1-C2-O3-C4 173°; C2-O3-C4-C5 71°; O3-C4-C5-O6 -96°; C4-C5-O7-C8 177°; C5-O7-C8-C9 -53°	0.00
2	C1-C2-O3-C4 -157°; C2-O3-C4-C5 75°; O3-C4-C5-O6 -174°; C4-C5-O7-C8 174°; C5-O7-C8-C9 -48°	2.54
3	C1-C2-O3-C4 173°; C2-O3-C4-C5 72°; O3-C4-C5-O6 -92°; C4-C5-O7-C8 -179°; C5-O7-C8-C9 -81°	3.88
4	C1-C2-O3-C4 135°; C2-O3-C4-C5 69°; O3-C4-C5-O6 -175°; C4-C5-O7-C8 176°; C5-O7-C8-C9 -51°	6.10